## Deprotonation enthalpies, calculated (gas phase, 298.15 K, from a machine-learned potential, ±2 kJ/mol)

### COC(=O)c1cc2cccc(CO)c2[nH]1

ion formed: atom | deprotonation enthalpy (kJ/mol)
COC(=O)c1cc2cccc(CO)c2[n-]1: N | 1414

### COC(=O)c1cc2cccc(Cl)c2[nH]1

COC(=O)c1cc2cccc(Cl)c2[n-]1: N | 1426